## Reaction enthalpies from bond strengths (computed, gas phase, 298.15 K, bond dissociation enthalpies in kcal/mol, ±0.5 kcal/mol)

CC(=O)c1nc(C#N)c[nH]1 + hydrogen chloride (Cl) → acetyl chloride (CC(=O)Cl) + N#Cc1c[nH]cn1: ΔH 7.8 kcal/mol
  broken: C-C in CC(=O)c1nc(C#N)c[nH]1 106.9, Cl-H in hydrogen chloride (Cl) 103.0
  formed: C-Cl in acetyl chloride (CC(=O)Cl) 84.2, C-H in N#Cc1c[nH]cn1 117.9

ON1CC1C(F)F + hydrogen bromide (Br) → FC(F)Br + ON1CC1: ΔH 12.0 kcal/mol
  broken: C-C in ON1CC1C(F)F 99.8, Br-H in hydrogen bromide (Br) 87.2
  formed: C-Br in FC(F)Br 70.0, C-H in ON1CC1 105.0

FC(F)CS + hydrogen fluoride (F) → FCS + FCF: ΔH 18.1 kcal/mol
  broken: C-C in FC(F)CS 89.0, F-H in hydrogen fluoride (F) 136.3
  formed: C-F in FCS 105.6, C-H in FCF 101.6